**Computed proton affinities of O=S(=O)(CCl)NCC(F)(F)F (gas phase, 298.15 K, ±0.5 kcal/mol)**

ion formed: atom; proton affinity (kcal/mol)
O=S(=[OH+])(CCl)NCC(F)(F)F: O; 181.5